Calculated reaction enthalpies from bond strengths (isolated molecules, 298.15 K, bond dissociation enthalpies in kJ/mol, ±2 kJ/mol):

C#Cc1ncccc1C(C)C + C -> C#Cc1ncccc1C(C)(C)C + [H][H]; broken C-H in C#Cc1ncccc1C(C)C 374.8, C-H in C 438.0; formed C-C in C#Cc1ncccc1C(C)(C)C 320.0, H-H in [H][H] 435.4; ΔH 812.8 - 755.4 = 57.4 kJ/mol